A relaxed molecule, computed positions (Å). Atoms in no particular order

{"atoms": ["H", "C", "H", "H", "Cl", "C", "C", "H", "H", "C", "C", "H", "C", "H", "H", "H", "C", "H", "C", "C", "C", "Cl", "S", "C"],
 "positions": [[-2.486, -0.503, -0.283], [0.077, -0.748, -3.162], [1.338, 1.839, -0.22], [1.72, 0.749, 2.832], [-1.76, -1.633, -4.932], [-2.183, -1.003, -2.341], [1.504, -0.307, 2.728], [1.515, -0.055, -1.74], [-0.647, 2.426, 2.046], [-1.253, -1.089, -3.368], [0.548, 1.647, 0.496], [1.29, -2.178, 3.725], [0.477, -0.311, -1.905], [0.784, -0.827, -3.973], [0.566, 3.599, 1.288], [-0.864, 0.213, 1.187], [1.514, -1.123, 3.78], [-3.212, -1.275, -2.522], [-1.767, -0.567, -1.09], [-0.44, -0.215, -0.857], [-0.014, 0.261, 0.507], [1.92, -0.568, 5.361], [1.238, -0.941, 1.118], [0.136, 2.609, 1.32]]}

Bonds of each atom but hydrogen, with their lengths:
C2: C10 1.388, C13 1.390, H14 1.079
Cl5: C10 1.732
C6: C10 1.388, H18 1.080, C19 1.389
C7: H4 1.083, C17 1.331, S23 1.751
C10: C2 1.388, Cl5 1.732, C6 1.388
C11: H3 1.083, C21 1.496, C24 1.332
C13: C2 1.390, H8 1.082, C20 1.396
C17: C7 1.331, H12 1.080, Cl22 1.724
C19: H1 1.083, C6 1.389, C20 1.393
C20: C13 1.396, C19 1.393, C21 1.506
C21: C11 1.496, H16 1.090, C20 1.506, S23 1.840
Cl22: C17 1.724
S23: C7 1.751, C21 1.840
C24: H9 1.083, C11 1.332, H15 1.080

Double bonds: C7=C17, C11=C24
Aromatic bonds: C2:C10, C2:C13, C6:C10, C6:C19, C13:C20, C19:C20

SMILES: C=C[C@H](S/C=C/Cl)c1ccc(Cl)cc1

Atoms in the order of the SMILES: C24, C11, C21, S23, C7, C17, Cl22, C20, C13, C2, C10, Cl5, C6, C19